Geometry, calculated (gas phase, Å, at the energy minimum):

40
C15H18N2O4S
C -1.4580 0.1050 2.5877
C -3.3464 0.4314 0.3450
C 1.8399 0.9245 -2.0889
H 2.5645 -1.9775 0.4248
N 1.3129 -0.6977 1.2339
H 3.3081 -0.8050 -4.6240
H -4.0791 -0.3527 0.5584
C 3.1220 -1.4962 -2.6132
C 1.2949 2.1835 -1.7449
C 2.6648 -1.2497 -1.3323
C -2.8328 0.7399 2.7858
O 2.9955 -2.1907 -0.4147
H -0.7296 0.8895 2.3695
H -3.5506 -0.0322 3.0779
H -3.6714 0.9286 -0.5693
H 3.8123 -3.1639 -2.0804
C 0.9260 2.4357 -0.4533
H -2.6325 2.2395 1.2610
H 1.3832 -0.2720 2.1523
C 2.3127 0.6361 -3.3852
O 3.7898 -2.6413 -2.8907
H 1.2068 2.9519 -2.5003
C 1.9641 -0.0507 -1.0578
C 2.9303 -0.5626 -3.6409
H -2.7858 1.4571 3.6056
S 0.0196 -1.7756 1.2333
H 0.5628 3.4067 -0.1481
O 0.2129 -2.5266 2.4315
H -1.2686 0.5662 -0.1853
H -1.1418 -0.4218 3.4883
C -1.9770 -0.2061 0.1162
H -2.0178 -0.9478 -0.6795
H -2.1879 -1.6890 1.6551
C -1.5071 -0.8649 1.4101
O 0.0300 -2.4003 -0.0481
H -4.2998 1.8547 1.6601
C 1.3992 0.2975 0.2026
C -3.3122 1.4183 1.5072
H 2.2009 1.3754 -4.1653
N 0.9455 1.4827 0.5156

Structure: O=S(=O)(Nc1nccc2ccc(O)c(O)c12)C1CCCCC1

39
C18H16N2O2S
H 3.0604 0.7181 4.5140
H 2.7691 3.1752 4.3673
C -2.3242 -2.1840 -2.9180
H -1.7923 -0.9642 -4.6768
H -2.5514 -0.0636 -3.3683
H -2.3218 -1.6033 -0.8157
C -1.6861 -2.1508 -1.5191
C 0.4888 0.2257 -3.3425
N -0.2885 -1.3995 1.5417
C 1.6335 0.3443 -2.5585
H -1.0122 3.7777 1.4779
H 0.4006 0.7872 -4.2632
H 2.6306 -0.2878 -0.7528
N -1.4534 0.4879 0.8918
C -0.4303 -1.3499 -1.7502
H 0.9736 4.1341 2.9775
H -1.9235 -3.0347 -3.4701
H -1.4927 -3.1393 -1.1097
H -3.4067 -2.2847 -2.8844
C -1.6516 1.8322 0.8890
H -2.5080 2.1739 0.3249
C -0.4368 0.0178 1.5717
O 2.1555 -1.7473 1.0990
C -0.8278 2.7138 1.5301
O 0.4669 -3.4297 0.4073
C -1.8630 -0.8827 -3.5933
S 0.8791 -2.0730 0.5577
H 1.6067 -0.7861 3.2191
C 0.4559 0.8164 2.3420
C 0.7171 -1.2181 -0.9727
H -1.1751 -1.8239 1.2904
C 1.1202 3.0636 3.0278
C 1.4746 0.2822 3.1670
H 2.4396 0.9928 -2.8702
C 0.2569 2.2180 2.2911
C 1.7496 -0.3703 -1.3714
C 2.1152 2.5261 3.8021
C 2.2848 1.1262 3.8820
C -0.5334 -0.6202 -2.9346

Structure: O=S(=O)(Nc1nccc2ccccc12)c1cccc2c1CCC2

34
C13H11N7O2S
H 0.4039 -1.6449 0.9011
C -2.5624 -0.9404 0.0882
H -2.3485 1.0123 0.6505
H 1.9890 1.5211 2.7704
H 2.4640 -1.4098 2.1070
H 1.3757 -0.7618 3.3283
C 1.1615 0.2744 0.1826
H -0.0043 -0.1897 -1.5796
C 2.2071 1.0932 0.7059
H 3.5208 0.7360 2.3766
N 1.1275 1.5657 -3.1893
C 0.6557 -0.6455 1.2499
N -1.9535 -2.1232 0.0842
N -3.7351 -0.6217 -0.4576
N 1.7355 2.4525 -3.8972
C -4.3737 -1.6230 -1.0601
H -2.1560 -4.0824 -0.4999
C 2.4647 2.1403 -1.2697
N 2.8571 2.0052 0.0274
C -3.8659 -2.9141 -1.1012
S -0.8591 -0.0318 1.9746
H -4.3994 -3.7189 -1.5806
O -1.3305 -1.0225 2.8807
H -5.3236 -1.3765 -1.5151
N 2.7262 3.2352 -3.3737
C 3.0747 3.0841 -2.1192
C 1.4600 1.3814 -1.8758
C -2.6316 -3.1109 -0.5039
O -0.6576 1.3173 2.3997
C 0.7738 0.4031 -1.1187
C 2.4583 0.7587 2.1478
C 1.7663 -0.6026 2.3261
H 3.8643 3.7233 -1.7453
N -1.8847 0.1159 0.6856

Structure: O=S(=O)(Nc1ncccn1)[C@@H]1CCc2nc3cnnnc3cc21